Calculated reaction thermochemistry (isolated molecules, 298.15 K, machine-learned potential, ±0.03 eV)

{"reaction": "COc1oc(O)cc1[N+](=O)[O-] + O -> COc1ccc(O)o1 + O[N+](=O)[O-]", "type": "reverse of the nitration of the aromatic ring with nitric acid", "delta_h_ev": 1.135, "gibbs_energy_of_reaction_ev": 1.078}
{"reaction": "Cc1ccc(Cl)o1 + Br -> Cc1ccc(Br)o1 + Cl", "type": "reverse of the exchange of bromine for chlorine", "delta_h_ev": -0.032, "gibbs_energy_of_reaction_ev": -0.033}
{"reaction": "ClCc1ccc(Br)o1 + Cl -> Cc1ccc(Br)o1 + ClCl", "type": "reverse of the chlorination of a saturated carbon", "delta_h_ev": 1.097, "gibbs_energy_of_reaction_ev": 1.077}
{"reaction": "Cc1cc(Cl)c(C#N)o1 + Cl -> Cc1ccc(C#N)o1 + ClCl", "type": "reverse of the chlorination of the aromatic ring", "delta_h_ev": 1.093, "gibbs_energy_of_reaction_ev": 1.078}
{"reaction": "O=C(O)c1ccc(CCl)o1 + Cl -> Cc1ccc(C(=O)O)o1 + ClCl", "type": "reverse of the chlorination of a saturated carbon", "delta_h_ev": 1.067, "gibbs_energy_of_reaction_ev": 1.043}
{"reaction": "Cc1cc(Cl)c(C(=O)O)o1 + Cl -> Cc1ccc(C(=O)O)o1 + ClCl", "type": "reverse of the chlorination of the aromatic ring", "delta_h_ev": 1.070, "gibbs_energy_of_reaction_ev": 1.052}